Computed reaction thermochemistry (isolated molecules, 298.15 K, ±5 kJ/mol)

reaction: type | reaction enthalpy (kJ/mol) | Gibbs energy of reaction (kJ/mol)
BrC1CC1C#Cc1ccc(Nc2nnc[nH]2)c2ccncc12 + hydrogen ([H][H]) = CC(Br)CC#Cc1ccc(Nc2nnc[nH]2)c2ccncc12: opening of the three-membered ring with hydrogen | -168 | -133
BrC1CC1C#Cc1ccc(Nc2nnc[nH]2)c2ccncc12 + chlorine (ClCl) = ClC1C(Br)C1C#Cc1ccc(Nc2nnc[nH]2)c2ccncc12 + hydrogen chloride (Cl): chlorination of a saturated carbon | -112 | -107